Conformers of C=CCc1cccc(C(=O)O)c1 (computed, gas phase, atoms numbered as in the SMILES, hydrogens last, ±0.1 kcal/mol):

conformer	shape	relative energy (kcal/mol)
1	C1-C2-C3-C4 -119°; C2-C3-C4-C5 59°; C7-C8-C9-O10 179°; C8-C9-O11-H21 180°	0.00
2	C1-C2-C3-C4 0°; C2-C3-C4-C5 88°; C7-C8-C9-O10 -179°; C8-C9-O11-H21 180°	0.01
3	C1-C2-C3-C4 119°; C2-C3-C4-C5 -56°; C7-C8-C9-O10 1°; C8-C9-O11-H21 180°	0.08
4	C1-C2-C3-C4 -118°; C2-C3-C4-C5 -123°; C7-C8-C9-O10 0°; C8-C9-O11-H21 180°	0.15
5	C1-C2-C3-C4 -119°; C2-C3-C4-C5 -97°; C7-C8-C9-O10 -179°; C8-C9-O11-H21 -180°	0.28